Geometry (calculated, isolated molecules, Å, at the energy minimum)

43
C13H25N3O2
C 1.9601 1.1909 -0.6031
C -1.4665 0.1301 -1.7196
H -2.7522 -2.3080 -1.7259
C 2.6029 1.0600 0.7591
C 3.0564 -0.4491 2.4705
H 0.2672 -1.1577 -3.2428
O -0.1395 -3.7792 -0.3927
H -3.4176 2.3563 1.3096
H 2.1622 1.7619 1.4781
H 0.2553 1.2658 -2.6478
C 0.2315 -2.8493 1.7692
H -2.7999 1.7449 -1.3619
H -0.4070 -0.8143 0.4389
H 4.1367 -0.2868 2.4064
C -0.2322 -2.8002 0.3333
H -3.1813 0.3196 -0.4177
N -1.8274 -2.3131 -2.1416
C -1.6161 1.5741 0.4001
C 0.3236 -0.9538 -2.1759
H 2.8668 -1.4730 2.7796
H -0.3517 2.8559 -0.8049
N -0.7865 -1.6122 -0.0550
C -2.4337 2.7079 0.9999
H 2.1903 2.1868 -1.0137
H -1.4501 0.8217 1.1759
N 0.5307 0.9396 -0.5688
H 2.6451 0.2346 3.2206
H 1.2302 -1.3798 -1.7515
O 2.4364 -0.2620 1.2196
H -2.5796 3.5042 0.2678
H -0.3822 -3.5704 2.3059
H 0.1744 -1.8831 2.2645
H -1.4332 -3.2296 -1.9605
H 3.6700 1.3021 0.6778
C -2.3523 0.9335 -0.7790
H -1.9387 3.1368 1.8716
C 0.0157 0.5293 -1.8675
H 0.2831 2.4908 0.8024
H 2.4182 0.4535 -1.2623
H -1.9137 0.1039 -2.7134
C -0.2442 2.0576 -0.0483
H 1.2585 -3.2069 1.7823
C -1.0100 -1.3332 -1.4792
SMILES: COCCN1C[C@@H](C)C[C@H]2[C@@H]1C[C@@]2(N)NC(C)=O

46
C14H25BN2O4
B -2.2143 -0.8209 0.7089
H 2.8362 2.1978 -2.3488
C 1.5122 -1.8157 -1.3786
C 2.7689 -2.2273 -2.0892
H -1.8020 -2.5899 -1.3843
C -3.1562 0.3340 2.6558
H -4.8755 1.5523 3.0223
H 2.9050 -3.3114 -2.0489
H 0.3112 0.1664 1.1123
H 3.3813 -1.2530 1.5793
H 1.1023 -3.4612 -3.1082
H -6.7725 0.4729 0.1463
C -0.8882 -1.1703 -0.0399
O -2.1383 0.1370 1.6924
O -3.3577 -1.4673 0.3692
H 1.0616 2.0395 0.1021
H -2.6887 0.8397 3.4995
C 4.4443 1.4689 -0.3163
H -3.9185 2.0400 1.6031
C -0.8872 -2.1007 -1.0800
H 4.7268 1.4315 0.7327
H 2.3324 2.1442 1.3395
H -5.7745 1.9442 0.1227
H 2.1819 -0.2191 1.9488
C 1.5066 -0.8585 -0.3537
C 0.2962 -2.4150 -1.7298
H -3.5471 -0.6250 3.0056
C 2.9627 1.1506 -0.4843
O 0.2292 -3.3476 -2.7274
H 3.6283 -1.7592 -1.6190
O -5.1423 0.3938 1.3412
C 0.3171 -0.5583 0.3091
C -4.3030 1.1821 2.1642
H 1.5491 1.0092 -2.1350
H 4.6564 2.4655 -0.7044
H -6.8151 1.5959 1.5238
C 2.1278 2.1876 0.2702
H 3.1916 0.4789 -2.5324
N 2.7535 -0.2374 0.0083
C 2.6077 1.2034 -1.9659
H 5.0468 0.7449 -0.8647
N 3.0358 -0.3181 1.4073
H 2.7538 -1.9299 -3.1413
H 2.3859 3.1878 -0.0791
H -4.1508 -1.0327 0.7134
C -6.1809 1.1504 0.7534
SMILES: COCCOB(O)c1cc(O)c(C)c(N(N)C(C)(C)C)c1

24
C5H7BF3N3O4S
N -3.4206 2.5638 -1.0453
C -0.1365 -0.4727 1.8775
S -0.4172 0.5184 -2.2635
O 0.8390 -1.7500 -1.2089
O -2.7235 1.7814 -2.0037
N -2.7050 2.6134 -0.0224
F 2.6795 -0.5294 -1.4022
H 1.8944 1.1428 2.4567
H 0.2211 -0.8130 2.8547
H 0.6903 1.9686 1.4263
O 0.9353 -0.0523 1.0629
N -1.5229 1.9277 -0.1783
C -0.7964 -1.6066 1.1297
O -1.1694 -1.0998 -0.1541
C 1.4658 1.2015 1.4535
B -0.1986 -0.8485 -1.0429
F 2.7030 -2.6272 -1.8693
F 1.7135 -1.2418 -3.1831
H -0.1137 -2.4480 1.0167
H -0.8468 0.3476 2.0148
H -1.7057 -1.9343 1.6250
H 2.2487 1.4464 0.7421
C 1.9652 -1.5325 -1.9030
C -1.5994 1.4447 -1.3833
SMILES: COCCOB(OC(F)(F)F)Sc1nnno1

45
C16H21N3O3S2
O 3.0287 -0.6004 -1.1295
H -3.5072 2.1133 -1.3532
C 2.3535 -0.1944 -0.2112
H 2.2876 1.4616 -2.4330
H -4.8543 1.0949 -1.8972
C -1.5664 3.1867 -3.8600
H -0.0564 -5.0580 2.8126
O 0.6052 0.4718 -1.7590
C 0.8323 0.0105 -0.4491
C 1.4009 -4.1151 5.5352
N 1.8051 -2.8781 5.2657
H -2.1105 -0.5556 1.3424
H 1.0798 3.0629 -3.7445
H -3.1838 0.5946 -2.2275
H 1.6384 -4.4794 6.5239
H 0.3186 1.4821 -4.0341
C 0.1952 -1.3997 -0.4448
H 0.6601 -1.9564 -1.2605
H -1.8069 2.3541 -4.5278
C 0.1682 0.9061 0.5996
H 1.2705 2.3920 -1.3077
S -1.5825 -1.3673 -0.8506
H -2.4833 3.5692 -3.4203
N 1.5429 -2.3753 4.0633
H 3.9979 -0.1489 1.1247
H -1.0918 3.9803 -4.4455
H 0.6861 1.8645 0.6506
O -0.7352 2.7639 -2.8043
C 0.6187 -2.5787 1.9049
C -3.8370 1.0903 -1.5129
H 2.4307 -0.4237 1.9275
H 2.8402 1.1831 1.3480
C 2.9459 0.1186 1.1350
C 0.4926 2.2601 -3.2826
H -1.7144 1.8474 1.0351
C 1.2589 1.6720 -2.1307
H 0.2815 0.4404 1.5809
C 0.8837 -3.1419 3.1871
C -1.3061 1.1544 0.2965
C -2.1399 -0.1166 0.3424
C 0.4782 -4.4426 3.5240
H -1.3917 1.6172 -0.6859
S -3.8964 0.1640 0.0350
N 0.7391 -4.9428 4.7160
C 0.4233 -2.0810 0.8213
SMILES: COCCO[C@@]1(C(C)=O)CC[C@@H](SC)S[C@@H]1C#Cc1cncnn1

54
C19H30O5
C 2.6837 0.2925 1.3709
H -1.7524 1.8852 -0.2797
H 0.6831 2.1685 0.4111
C -1.8607 2.1121 -1.3362
C 3.3298 -0.3987 2.5809
C 2.6886 -1.7978 2.6789
H -3.7937 0.6049 -3.4880
H 1.7347 3.5831 0.6853
H -1.7420 1.3482 1.9973
H -2.3638 3.0753 -1.4518
C -1.6420 0.5935 2.7762
C -0.9012 -0.8950 -3.4036
C 0.2996 -1.6888 -3.7129
H 3.4298 -2.5886 2.7778
C 0.7710 -0.3968 -1.5349
H -0.8663 2.1650 -1.7831
H 3.3261 0.2099 0.4894
H 0.6586 -1.6793 -4.7296
O 0.4491 0.0090 1.9736
O -1.4854 -0.2322 -4.4767
H -3.3791 2.3283 -3.3631
H -2.4936 -1.5772 1.3560
H -0.9826 1.6983 -3.9337
O -2.6435 1.0763 -1.9019
O 2.7809 2.3468 2.5832
H 2.5267 -2.2625 0.5727
C -1.5197 -1.1953 1.0483
H 4.4088 -0.4560 2.4498
H 0.8590 0.4477 -3.5043
H 0.4351 -2.5972 -3.1477
H -1.6976 -1.9086 3.7262
H 2.0370 -1.8516 3.5478
H -2.1299 -0.6986 -1.9756
O -1.7631 -1.4377 -2.4852
C -0.7042 -1.6172 3.3842
C 2.4147 1.7763 1.5801
H 1.0618 -2.6671 1.4482
H -2.6369 0.2724 3.0833
C 0.4453 -0.3718 -2.9319
H -0.1651 -1.1811 4.2241
C -2.9948 1.3078 -3.2596
H 2.1810 2.3089 -0.4890
C 1.4032 -0.5297 1.0625
H -0.9575 -2.0183 0.6121
C -0.8347 -0.5906 2.2636
C 0.9987 -0.4229 -0.3476
C 1.7129 2.5184 0.4725
H -2.1815 1.4925 -5.2124
C 1.8785 -1.9517 1.3942
H -1.1374 1.0458 3.6286
H -0.1862 -2.5178 3.0637
H -1.6739 -0.4460 0.2753
H 3.1473 0.1927 3.4741
C -1.8559 1.1167 -4.2434
SMILES: COCCO[C@@]1(O)C[C@@H]1C#C[C@@]1(OC(C)(C)C)CCC[C@@H]1C(C)=O

54
C19H30O5
H 0.3347 -2.9361 3.6288
H -2.2364 -3.9016 -1.8345
H 1.9898 3.0473 0.8228
H 2.3604 0.2523 2.1373
C 1.0243 -0.1185 -3.0952
C -1.5129 -2.0338 0.0068
H -1.8094 -2.9823 -3.2891
H -3.2226 2.1223 -1.2443
H -0.8239 -1.4263 0.5879
C -2.4253 1.7653 -0.5890
H 1.0138 -2.1522 2.1849
H -1.5516 -3.0322 0.4443
H 1.0499 -2.2723 -1.0198
H -2.5709 2.1583 0.4127
H -2.4682 0.6779 -0.5959
C 0.9817 1.9548 2.4305
C 1.6660 1.2523 -3.2547
C -0.6177 1.5047 -2.3859
C 1.7623 0.9552 1.5764
H 1.7350 -0.9007 -2.8427
C -0.0302 0.0962 -1.9940
H -0.3069 2.7643 1.2224
H 0.2000 -3.8097 -1.1624
O -0.4719 3.1231 -0.6335
C -1.0783 -2.1237 -1.4519
C 1.1901 0.5110 0.3425
O -1.1204 -0.8105 -2.0571
C 0.2780 -2.8034 -1.5742
C -2.1156 -2.9005 -2.2472
C 0.6172 0.2106 -0.6802
H -1.4747 1.2722 -3.0199
H 0.1232 2.4908 -4.1560
H 2.2197 1.3482 -4.1867
C 0.1638 1.0080 4.4232
O 1.1374 1.8346 3.7897
C 0.4879 2.2350 -3.1622
C 1.1549 -2.3117 3.2595
O 1.2145 -1.0855 3.9493
H -3.0754 -2.3876 -2.2072
C 0.0102 -0.3647 3.8160
H -0.8080 1.5043 4.4040
C 2.1660 2.4368 1.6972
H 0.5770 -2.8868 -2.6179
H 2.0973 -2.8260 3.4257
H -0.8025 -0.8812 4.3434
O -0.3017 2.3260 2.0864
H 3.0544 2.6521 2.2702
H 0.7646 3.1579 -2.6587
C -1.1153 2.2290 -1.1537
H 0.4853 -0.4063 -4.0008
H 0.5030 0.9209 5.4526
H -0.2765 -0.2873 2.7617
H -2.5081 -1.5944 0.0724
H 2.3622 1.4239 -2.4339
SMILES: COCCO[C@@]1(O)C[C@@H]1C#C[C@]1(OC(C)(C)C)CCC[C@@H]1C(C)=O